## Computed geometry (gas phase, Å, at the energy minimum)

### CS[C@@H](CO)Cc1ccc(Cl)cc1, C10H13ClOS

26
CS[C@@H](CO)Cc1ccc(Cl)cc1 C10H13ClOS
C -4.0542 -0.1843 0.0677
S -2.7551 -0.6202 1.2383
C -1.2784 -0.2028 0.2624
C -1.1609 1.3033 0.0653
O -1.0353 1.9954 1.2904
C -0.0719 -0.7970 1.0002
C 1.2150 -0.5655 0.2572
C 2.0346 0.5198 0.5658
C 3.2082 0.7552 -0.1413
C 3.5616 -0.1063 -1.1705
Cl 5.0256 0.1750 -2.0532
C 2.7637 -1.1931 -1.5009
C 1.5949 -1.4138 -0.7823
H -4.9953 -0.4900 0.5179
H -4.0872 0.8854 -0.1216
H -3.9182 -0.7236 -0.8675
H -1.3784 -0.6814 -0.7159
H -0.2620 1.5249 -0.5089
H -2.0178 1.6697 -0.5074
H -1.7616 1.6968 1.8497
H -0.0104 -0.3476 1.9916
H -0.2389 -1.8664 1.1322
H 1.7444 1.1927 1.3621
H 3.8441 1.5938 0.1006
H 3.0594 -1.8544 -2.3017
H 0.9741 -2.2657 -1.0304

Rotational constants (GHz): 1.725, 0.239, 0.227

### CSC[C@@H](CO)C(N)=O, C5H11NO2S

20
CSC[C@@H](CO)C(N)=O C5H11NO2S
C 2.1103 -0.1110 -1.9680
S 2.2051 0.3637 -0.2342
C 0.8157 -0.5927 0.4166
C -0.5815 -0.0696 0.0511
C -1.6215 -1.1769 0.1953
O -1.6555 -1.7107 1.5003
C -0.9778 1.1178 0.9195
N -0.2736 2.2561 0.7203
O -1.8862 1.0473 1.7357
H 2.9101 0.4137 -2.4843
H 1.1600 0.1767 -2.4126
H 2.2603 -1.1830 -2.0752
H 0.9428 -0.6184 1.4974
H 0.9222 -1.6179 0.0606
H -0.5786 0.2584 -0.9925
H -1.3625 -1.9979 -0.4732
H -2.6012 -0.7923 -0.0983
H -1.9588 -0.9834 2.0561
H 0.5955 2.2151 0.2120
H -0.4248 3.0050 1.3733

Rotational constants (GHz): 2.008, 0.910, 0.716

### CSC[C@@H](CO)CC#N, C6H11NOS

20
CSC[C@@H](CO)CC#N C6H11NOS
C 1.7801 -0.5235 -2.3580
S 1.5956 -1.6211 -0.9426
C -0.0787 -1.1873 -0.4304
C -0.2361 0.2067 0.1742
C -1.7039 0.5075 0.4267
O -2.1914 -0.4516 1.3557
C 0.5820 0.3298 1.4639
C 0.5574 1.6930 1.9883
N 0.5099 2.7842 2.3682
H 0.9942 -0.7088 -3.0881
H 2.7424 -0.7535 -2.8087
H 1.7756 0.5235 -2.0643
H -0.3712 -1.9420 0.2993
H -0.7422 -1.2938 -1.2905
H 0.1222 0.9519 -0.5400
H -1.8096 1.5210 0.8215
H -2.2533 0.4439 -0.5170
H -3.0621 -0.1806 1.6477
H 1.6155 0.0421 1.2753
H 0.1735 -0.3414 2.2189

Rotational constants (GHz): 1.822, 0.811, 0.648